Calculated electron affinities of radicals (isolated molecules, 298.15 K, machine-learned potential, ±2 kJ/mol):

| radical | anion | electron affinity (kJ/mol) |
| --- | --- | --- |
| S=C([N]CCl)Nc1cccs1 | S=C([N-]CCl)Nc1cccs1 | 350 |
| S=C([N]c1cccs1)NCCl | S=C([N-]c1cccs1)NCCl | 292 |
| S=C([N]c1ccc(Cl)cc1)Nc1cccs1 | S=C([N-]c1ccc(Cl)cc1)Nc1cccs1 | 326 |
| S=C([N]c1cccs1)Nc1ccc(Cl)cc1 | S=C([N-]c1cccs1)Nc1ccc(Cl)cc1 | 302 |
| [SiH3][N]C(=S)NS | [SiH3][N-]C(=S)NS | 307 |
| [SiH3]NC(=S)[N]S | [SiH3]NC(=S)[N-]S | 278 |
| [SiH3]NC(=S)N[S] | [SiH3]NC(=S)N[S-] | 262 |
| [C]#CCNCC(=O)O | [C-]#CCNCC(=O)O | 353 |
| C#CCN[CH]C(=O)O | C#CCN[CH-]C(=O)O | 131 |
| C=C(C)N[CH]C(=O)O | C=C(C)N[CH-]C(=O)O | 123 |
| C=CCN[CH]C(=O)O | C=CCN[CH-]C(=O)O | 112 |
| [CH2]C(=O)CNCC(=O)O | [CH2-]C(=O)CNCC(=O)O | 270 |
| CC(=O)CN[CH]C(=O)O | CC(=O)CN[CH-]C(=O)O | 127 |
| CC(=O)[N]NCC(=O)O | CC(=O)[N-]NCC(=O)O | 270 |
| CC(=O)NN[CH]C(=O)O | CC(=O)NN[CH-]C(=O)O | 187 |
| CC(=O)NNCC([O])=O | CC(=O)NNCC(=O)[O-] | 389 |
| [CH2]C(=O)ONCC(=O)O | [CH2-]C(=O)ONCC(=O)O | 266 |
| CC(=O)ONCC([O])=O | CC(=O)ONCC(=O)[O-] | 379 |
| CC(C)N[CH]C(=O)O | CC(C)N[CH-]C(=O)O | 114 |
| CCN[CH]C(=O)O | CCN[CH-]C(=O)O | 104 |
| COC(=O)[N]CC(=O)O | COC(=O)[N-]CC(=O)O | 346 |
| COC(=O)N[CH]C(=O)O | COC(=O)N[CH-]C(=O)O | 160 |
| COC(=O)NCC([O])=O | COC(=O)NCC(=O)[O-] | 386 |